Bond strengths (calculated, isolated molecules, 298.15 K, machine-learned potential, ±0.5 kcal/mol)

**CCNS(=O)(=O)c1cccc(C(=O)OC)c1**

{"bond": "C-C", "radicals_formed": "methyl radical ([CH3]) + [CH2]NS(=O)(=O)c1cccc(C(=O)OC)c1", "bond_dissociation_enthalpy_kcal_per_mol": 85.8}
{"bond": "C-N", "radicals_formed": "ethyl radical ([CH2]C) + COC(=O)c1cccc(S([NH])(=O)=O)c1", "bond_dissociation_enthalpy_kcal_per_mol": 89.8}
{"bond": "N-S", "radicals_formed": "CC[NH] + COC(=O)c1cccc([S](=O)=O)c1", "bond_dissociation_enthalpy_kcal_per_mol": 74.8}
{"bond": "C-S", "radicals_formed": "CCN[S](=O)=O + COC(=O)c1c[c]ccc1", "bond_dissociation_enthalpy_kcal_per_mol": 84.5}
{"bond": "C-C", "radicals_formed": "CCNS(=O)(=O)c1c[c]ccc1 + CO[C]=O", "bond_dissociation_enthalpy_kcal_per_mol": 107.7}
{"bond": "C-O", "radicals_formed": "CCNS(=O)(=O)c1cccc([C]=O)c1 + methoxy radical (C[O])", "bond_dissociation_enthalpy_kcal_per_mol": 101.5}
{"bond": "C-O", "radicals_formed": "CCNS(=O)(=O)c1cccc(C([O])=O)c1 + methyl radical ([CH3])", "bond_dissociation_enthalpy_kcal_per_mol": 88.8}
{"bond": "C-H", "radicals_formed": "[CH2]CNS(=O)(=O)c1cccc(C(=O)OC)c1 + hydrogen atom ([H])", "bond_dissociation_enthalpy_kcal_per_mol": 102.2}
{"bond": "C-H", "radicals_formed": "C[CH]NS(=O)(=O)c1cccc(C(=O)OC)c1 + hydrogen atom ([H])", "bond_dissociation_enthalpy_kcal_per_mol": 94.4}
{"bond": "N-H", "radicals_formed": "CC[N]S(=O)(=O)c1cccc(C(=O)OC)c1 + hydrogen atom ([H])", "bond_dissociation_enthalpy_kcal_per_mol": 101.6}
{"bond": "C-H", "radicals_formed": "CCNS(=O)(=O)c1[c]ccc(C(=O)OC)c1 + hydrogen atom ([H])", "bond_dissociation_enthalpy_kcal_per_mol": 114.5}
{"bond": "C-H", "radicals_formed": "CCNS(=O)(=O)c1c[c]cc(C(=O)OC)c1 + hydrogen atom ([H])", "bond_dissociation_enthalpy_kcal_per_mol": 113.5}
{"bond": "C-H", "radicals_formed": "CCNS(=O)(=O)c1cc[c]c(C(=O)OC)c1 + hydrogen atom ([H])", "bond_dissociation_enthalpy_kcal_per_mol": 114.4}
{"bond": "C-H", "radicals_formed": "[CH2]OC(=O)c1cccc(S(=O)(=O)NCC)c1 + hydrogen atom ([H])", "bond_dissociation_enthalpy_kcal_per_mol": 99.5}
{"bond": "C-H", "radicals_formed": "CCNS(=O)(=O)c1[c]c(C(=O)OC)ccc1 + hydrogen atom ([H])", "bond_dissociation_enthalpy_kcal_per_mol": 115.1}

**CC(=O)CNC(=O)C(N)[N+](=O)[O-]**

{"bond": "C-C", "radicals_formed": "methyl radical ([CH3]) + NC(C(=O)NC[C]=O)[N+](=O)[O-]", "bond_dissociation_enthalpy_kcal_per_mol": 87.5}
{"bond": "C-C", "radicals_formed": "acetyl radical (C[C]=O) + [CH2]NC(=O)C(N)[N+](=O)[O-]", "bond_dissociation_enthalpy_kcal_per_mol": 77.1}
{"bond": "C-N", "radicals_formed": "[CH2]C(C)=O + [NH]C(=O)C(N)[N+](=O)[O-]", "bond_dissociation_enthalpy_kcal_per_mol": 93.5}
{"bond": "C-N", "radicals_formed": "CC(=O)C[NH] + NC([C]=O)[N+](=O)[O-]", "bond_dissociation_enthalpy_kcal_per_mol": 101.7}
{"bond": "C-C", "radicals_formed": "CC(=O)CN[C]=O + N[CH][N+](=O)[O-]", "bond_dissociation_enthalpy_kcal_per_mol": 70.6}
{"bond": "C-N", "radicals_formed": "CC(=O)CNC(=O)[CH][N+](=O)[O-] + amino radical ([NH2])", "bond_dissociation_enthalpy_kcal_per_mol": 88.7}
{"bond": "C-H", "radicals_formed": "[CH2]C(=O)CNC(=O)C(N)[N+](=O)[O-] + hydrogen atom ([H])", "bond_dissociation_enthalpy_kcal_per_mol": 96.4}
{"bond": "C-H", "radicals_formed": "CC(=O)[CH]NC(=O)C(N)[N+](=O)[O-] + hydrogen atom ([H])", "bond_dissociation_enthalpy_kcal_per_mol": 82.9}
{"bond": "N-H", "radicals_formed": "CC(=O)C[N]C(=O)C(N)[N+](=O)[O-] + hydrogen atom ([H])", "bond_dissociation_enthalpy_kcal_per_mol": 112.1}
{"bond": "C-H", "radicals_formed": "CC(=O)CNC(=O)[C](N)[N+](=O)[O-] + hydrogen atom ([H])", "bond_dissociation_enthalpy_kcal_per_mol": 76.7}
{"bond": "N-H", "radicals_formed": "CC(=O)CNC(=O)C([NH])[N+](=O)[O-] + hydrogen atom ([H])", "bond_dissociation_enthalpy_kcal_per_mol": 103.7}
{"bond": "C-N", "radicals_formed": "CC(=O)CNC(=O)[CH]N + O=[N+][O-]", "bond_dissociation_enthalpy_kcal_per_mol": 44.1}

**N#Cc1ccc(-c2cc[nH]n2)cc1**

{"bond": "C-C", "radicals_formed": "[C]#N + [c]1ccc(-c2cc[nH]n2)cc1", "bond_dissociation_enthalpy_kcal_per_mol": 134.6}
{"bond": "C-C", "radicals_formed": "N#Cc1cc[c]cc1 + [c]1cc[nH]n1", "bond_dissociation_enthalpy_kcal_per_mol": 125.3}
{"bond": "C-H", "radicals_formed": "N#Cc1[c]cc(-c2cc[nH]n2)cc1 + hydrogen atom ([H])", "bond_dissociation_enthalpy_kcal_per_mol": 114.4}
{"bond": "C-H", "radicals_formed": "N#Cc1c[c]c(-c2cc[nH]n2)cc1 + hydrogen atom ([H])", "bond_dissociation_enthalpy_kcal_per_mol": 113.0}
{"bond": "C-H", "radicals_formed": "N#Cc1ccc(-c2[c]c[nH]n2)cc1 + hydrogen atom ([H])", "bond_dissociation_enthalpy_kcal_per_mol": 120.3}
{"bond": "C-H", "radicals_formed": "N#Cc1ccc(-c2c[c][nH]n2)cc1 + hydrogen atom ([H])", "bond_dissociation_enthalpy_kcal_per_mol": 119.9}
{"bond": "N-H", "radicals_formed": "N#Cc1ccc(C2=N[N]C=C2)cc1 + hydrogen atom ([H])", "bond_dissociation_enthalpy_kcal_per_mol": 103.2}

**PC=CBr**

{"bond": "C-P", "radicals_formed": "[PH2] + [CH]=CBr", "bond_dissociation_enthalpy_kcal_per_mol": 81.4}
{"bond": "C-Br", "radicals_formed": "[CH]=CP + bromine atom ([Br])", "bond_dissociation_enthalpy_kcal_per_mol": 79.3}
{"bond": "P-H", "radicals_formed": "[PH]C=CBr + hydrogen atom ([H])", "bond_dissociation_enthalpy_kcal_per_mol": 76.4}
{"bond": "C-H", "radicals_formed": "P[C]=CBr + hydrogen atom ([H])", "bond_dissociation_enthalpy_kcal_per_mol": 102.1}
{"bond": "C-H", "radicals_formed": "PC=[C]Br + hydrogen atom ([H])", "bond_dissociation_enthalpy_kcal_per_mol": 107.2}

**CC(C)(O)CF**

{"bond": "C-C", "radicals_formed": "methyl radical ([CH3]) + C[C](O)CF", "bond_dissociation_enthalpy_kcal_per_mol": 86.6}
{"bond": "C-O", "radicals_formed": "C[C](C)CF + hydroxyl radical ([OH])", "bond_dissociation_enthalpy_kcal_per_mol": 96.9}
{"bond": "C-C", "radicals_formed": "C[C](C)O + [CH2]F", "bond_dissociation_enthalpy_kcal_per_mol": 88.9}
{"bond": "C-F", "radicals_formed": "[CH2]C(C)(C)O + fluorine atom ([F])", "bond_dissociation_enthalpy_kcal_per_mol": 114.5}
{"bond": "C-H", "radicals_formed": "[CH2]C(C)(O)CF + hydrogen atom ([H])", "bond_dissociation_enthalpy_kcal_per_mol": 103.0}
{"bond": "O-H", "radicals_formed": "CC(C)([O])CF + hydrogen atom ([H])", "bond_dissociation_enthalpy_kcal_per_mol": 107.9}
{"bond": "C-H", "radicals_formed": "CC(C)(O)[CH]F + hydrogen atom ([H])", "bond_dissociation_enthalpy_kcal_per_mol": 101.2}

**Clc1ccc(CN=Cc2ccco2)cc1**

{"bond": "C-Cl", "radicals_formed": "chlorine atom ([Cl]) + [c]1ccc(CN=Cc2ccco2)cc1", "bond_dissociation_enthalpy_kcal_per_mol": 97.2}
{"bond": "C-C", "radicals_formed": "Clc1cc[c]cc1 + [CH2]N=Cc1ccco1", "bond_dissociation_enthalpy_kcal_per_mol": 84.7}
{"bond": "C-N", "radicals_formed": "[CH2]c1ccc(Cl)cc1 + [N]=Cc1ccco1", "bond_dissociation_enthalpy_kcal_per_mol": 64.6}
{"bond": "C-C", "radicals_formed": "[CH]=NCc1ccc(Cl)cc1 + [c]1ccco1", "bond_dissociation_enthalpy_kcal_per_mol": 114.3}
{"bond": "C-H", "radicals_formed": "Clc1[c]cc(CN=Cc2ccco2)cc1 + hydrogen atom ([H])", "bond_dissociation_enthalpy_kcal_per_mol": 114.2}
{"bond": "C-H", "radicals_formed": "Clc1c[c]c(CN=Cc2ccco2)cc1 + hydrogen atom ([H])", "bond_dissociation_enthalpy_kcal_per_mol": 113.5}
{"bond": "C-H", "radicals_formed": "Clc1ccc([CH]N=Cc2ccco2)cc1 + hydrogen atom ([H])", "bond_dissociation_enthalpy_kcal_per_mol": 72.0}
{"bond": "C-H", "radicals_formed": "Clc1ccc(CN=[C]c2ccco2)cc1 + hydrogen atom ([H])", "bond_dissociation_enthalpy_kcal_per_mol": 98.6}
{"bond": "C-H", "radicals_formed": "Clc1ccc(CN=Cc2[c]cco2)cc1 + hydrogen atom ([H])", "bond_dissociation_enthalpy_kcal_per_mol": 120.9}
{"bond": "C-H", "radicals_formed": "Clc1ccc(CN=Cc2c[c]co2)cc1 + hydrogen atom ([H])", "bond_dissociation_enthalpy_kcal_per_mol": 120.0}
{"bond": "C-H", "radicals_formed": "Clc1ccc(CN=Cc2cc[c]o2)cc1 + hydrogen atom ([H])", "bond_dissociation_enthalpy_kcal_per_mol": 119.9}

**NC(=O)CCCCC(F)(F)F**

{"bond": "C-N", "radicals_formed": "amino radical ([NH2]) + O=[C]CCCCC(F)(F)F", "bond_dissociation_enthalpy_kcal_per_mol": 99.1}
{"bond": "C-C", "radicals_formed": "N[C]=O + [CH2]CCCC(F)(F)F", "bond_dissociation_enthalpy_kcal_per_mol": 87.6}
{"bond": "C-C", "radicals_formed": "[CH2]C(N)=O + [CH2]CCC(F)(F)F", "bond_dissociation_enthalpy_kcal_per_mol": 86.8}
{"bond": "C-C", "radicals_formed": "[CH2]CC(N)=O + [CH2]CC(F)(F)F", "bond_dissociation_enthalpy_kcal_per_mol": 90.6}
{"bond": "C-C", "radicals_formed": "[CH2]CCC(N)=O + [CH2]C(F)(F)F", "bond_dissociation_enthalpy_kcal_per_mol": 93.5}
{"bond": "C-C", "radicals_formed": "[CH2]CCCC(N)=O + F[C](F)F", "bond_dissociation_enthalpy_kcal_per_mol": 102.1}
{"bond": "C-F", "radicals_formed": "NC(=O)CCCC[C](F)F + fluorine atom ([F])", "bond_dissociation_enthalpy_kcal_per_mol": 127.8}
{"bond": "N-H", "radicals_formed": "[NH]C(=O)CCCCC(F)(F)F + hydrogen atom ([H])", "bond_dissociation_enthalpy_kcal_per_mol": 112.3}
{"bond": "C-H", "radicals_formed": "NC(=O)[CH]CCCC(F)(F)F + hydrogen atom ([H])", "bond_dissociation_enthalpy_kcal_per_mol": 94.2}
{"bond": "C-H", "radicals_formed": "NC(=O)C[CH]CCC(F)(F)F + hydrogen atom ([H])", "bond_dissociation_enthalpy_kcal_per_mol": 99.9}
{"bond": "C-H", "radicals_formed": "NC(=O)CC[CH]CC(F)(F)F + hydrogen atom ([H])", "bond_dissociation_enthalpy_kcal_per_mol": 99.4}
{"bond": "C-H", "radicals_formed": "NC(=O)CCC[CH]C(F)(F)F + hydrogen atom ([H])", "bond_dissociation_enthalpy_kcal_per_mol": 102.1}

**CCOC1NC(C)OCCC1C**

{"bond": "C-C", "radicals_formed": "methyl radical ([CH3]) + [CH2]OC1NC(C)OCCC1C", "bond_dissociation_enthalpy_kcal_per_mol": 87.5}
{"bond": "C-O", "radicals_formed": "ethyl radical ([CH2]C) + CC1NC([O])C(C)CCO1", "bond_dissociation_enthalpy_kcal_per_mol": 87.4}
{"bond": "C-O", "radicals_formed": "CC[O] + CC1[CH]NC(C)OCC1", "bond_dissociation_enthalpy_kcal_per_mol": 84.1}
{"bond": "C-C", "radicals_formed": "CCOC1N[CH]OCCC1C + methyl radical ([CH3])", "bond_dissociation_enthalpy_kcal_per_mol": 88.3}
{"bond": "C-C", "radicals_formed": "CCOC1[CH]CCOC(C)N1 + methyl radical ([CH3])", "bond_dissociation_enthalpy_kcal_per_mol": 87.9}
{"bond": "C-H", "radicals_formed": "[CH2]COC1NC(C)OCCC1C + hydrogen atom ([H])", "bond_dissociation_enthalpy_kcal_per_mol": 103.2}
{"bond": "C-H", "radicals_formed": "C[CH]OC1NC(C)OCCC1C + hydrogen atom ([H])", "bond_dissociation_enthalpy_kcal_per_mol": 95.7}
{"bond": "C-H", "radicals_formed": "CCO[C]1NC(C)OCCC1C + hydrogen atom ([H])", "bond_dissociation_enthalpy_kcal_per_mol": 95.1}
{"bond": "N-H", "radicals_formed": "CCOC1[N]C(C)OCCC1C + hydrogen atom ([H])", "bond_dissociation_enthalpy_kcal_per_mol": 97.1}
{"bond": "C-H", "radicals_formed": "CCOC1N[C](C)OCCC1C + hydrogen atom ([H])", "bond_dissociation_enthalpy_kcal_per_mol": 95.4}
{"bond": "C-H", "radicals_formed": "[CH2]C1NC(OCC)C(C)CCO1 + hydrogen atom ([H])", "bond_dissociation_enthalpy_kcal_per_mol": 103.1}
{"bond": "C-H", "radicals_formed": "CCOC1NC(C)O[CH]CC1C + hydrogen atom ([H])", "bond_dissociation_enthalpy_kcal_per_mol": 94.8}
{"bond": "C-H", "radicals_formed": "CCOC1NC(C)OC[CH]C1C + hydrogen atom ([H])", "bond_dissociation_enthalpy_kcal_per_mol": 98.1}
{"bond": "C-H", "radicals_formed": "CCOC1NC(C)OCC[C]1C + hydrogen atom ([H])", "bond_dissociation_enthalpy_kcal_per_mol": 96.9}
{"bond": "C-H", "radicals_formed": "[CH2]C1CCOC(C)NC1OCC + hydrogen atom ([H])", "bond_dissociation_enthalpy_kcal_per_mol": 101.6}